Effects of one substituent (computed, gas phase, 298.15 K, ±2 kJ/mol)

Bond dissociation enthalpy

substituent: molecule | product | bond dissociation enthalpy (kJ/mol)
bromo: C=CN1CCC(Br)C1 | C=CN1[CH]C(Br)CC1 + [H] | 348
nitro: C=CN1CCC([N+](=O)[O-])C1 | C=CN1[CH]C([N+](=O)[O-])CC1 + [H] | 357
chloro: C=CN1CCC(Cl)C1 | C=CN1[CH]C(Cl)CC1 + [H] | 358
methylthio: C=CN1CCC(SC)C1 | C=CN1[CH]C(SC)CC1 + [H] | 362
fluoro: C=CN1CCC(F)C1 | C=CN1[CH]C(F)CC1 + [H] | 363
methylsulfonyl: C=CN1CCC(S(C)(=O)=O)C1 | C=CN1[CH]C(S(C)(=O)=O)CC1 + [H] | 363
mercapto: C=CN1CCC(S)C1 | C=CN1[CH]C(S)CC1 + [H] | 365
methoxy: C=CN1CCC(OC)C1 | C=CN1[CH]C(OC)CC1 + [H] | 366
acetoxy: C=CN1CCC(OC(C)=O)C1 | C=CN1[CH]C(OC(C)=O)CC1 + [H] | 368
carboxy: C=CN1CCC(C(=O)O)C1 | C=CN1[CH]C(C(=O)O)CC1 + [H] | 368
methoxycarbonyl: C=CN1CCC(C(=O)OC)C1 | C=CN1[CH]C(C(=O)OC)CC1 + [H] | 368
formyl: C=CN1CCC(C=O)C1 | C=CN1[CH]C(C=O)CC1 + [H] | 368
trifluoromethyl: C=CN1CCC(C(F)(F)F)C1 | C=CN1[CH]C(C(F)(F)F)CC1 + [H] | 369
benzyl: C=CN1CCC(Cc2ccccc2)C1 | C=CN1[CH]C(Cc2ccccc2)CC1 + [H] | 369
tert-butyl: C=CN1CCC(C(C)(C)C)C1 | C=CN1[CH]C(C(C)(C)C)CC1 + [H] | 370
hydroxy: C=CN1CCC(O)C1 | C=CN1[CH]C(O)CC1 + [H] | 370
acetyl: C=CN1CCC(C(C)=O)C1 | C=CN1[CH]C(C(C)=O)CC1 + [H] | 370
acetamido: C=CN1CCC(NC(C)=O)C1 | C=CN1[CH]C(NC(C)=O)CC1 + [H] | 371
vinyl: C=CC1CCN(C=C)C1 | C=CC1[CH]N(C=C)CC1 + [H] | 371
amino: C=CN1CCC(N)C1 | C=CN1[CH]C(N)CC1 + [H] | 371
aminomethyl: C=CN1CCC(CN)C1 | C=CN1[CH]C(CN)CC1 + [H] | 371
cyclopropyl: C=CN1CCC(C2CC2)C1 | C=CN1[CH]C(C2CC2)CC1 + [H] | 371
isopropyl: C=CN1CCC(C(C)C)C1 | C=CN1[CH]C(C(C)C)CC1 + [H] | 372
ethyl: C=CN1CCC(CC)C1 | C=CN1[CH]C(CC)CC1 + [H] | 372
methyl: C=CN1CCC(C)C1 | C=CN1[CH]C(C)CC1 + [H] | 372
H: C=CN1CCCC1 | C=CN1[CH]CCC1 + [H] | 372
hydroxymethyl: C=CN1CCC(CO)C1 | C=CN1[CH]C(CO)CC1 + [H] | 372
phenyl: C=CN1CCC(c2ccccc2)C1 | C=CN1[CH]C(c2ccccc2)CC1 + [H] | 372
dimethylamino: C=CN1CCC(N(C)C)C1 | C=CN1[CH]C(N(C)C)CC1 + [H] | 373
cyano: C=CN1CCC(C#N)C1 | C=CN1[CH]C(C#N)CC1 + [H] | 374
ethynyl: C#CC1CCN(C=C)C1 | C#CC1[CH]N(C=C)CC1 + [H] | 376
carbamoyl: C=CN1CCC(C(N)=O)C1 | C=CN1[CH]C(C(N)=O)CC1 + [H] | 376

bromo: CC(Br)CS | [CH2]C(Br)CS + [H] | 417
tert-butyl: CC(CS)C(C)(C)C | [CH2]C(CS)C(C)(C)C + [H] | 421
mercapto: CC(S)CS | [CH2]C(S)CS + [H] | 422
isopropyl: CC(C)C(C)CS | [CH2]C(CS)C(C)C + [H] | 423
methylthio: CSC(C)CS | [CH2]C(CS)SC + [H] | 423
methylsulfonyl: CC(CS)S(C)(=O)=O | [CH2]C(CS)S(C)(=O)=O + [H] | 423
acetyl: CC(=O)C(C)CS | [CH2]C(CS)C(C)=O + [H] | 423
H: CCCS | [CH2]CCS + [H] | 424
carboxy: CC(CS)C(=O)O | [CH2]C(CS)C(=O)O + [H] | 425
dimethoxyphosphoryl: COP(=O)(OC)C(C)CS | [CH2]C(CS)P(=O)(OC)OC + [H] | 425
formyl: CC(C=O)CS | [CH2]C(C=O)CS + [H] | 425
phenyl: CC(CS)c1ccccc1 | [CH2]C(CS)c1ccccc1 + [H] | 425
aminomethyl: CC(CN)CS | [CH2]C(CN)CS + [H] | 425
hydroxymethyl: CC(CO)CS | [CH2]C(CO)CS + [H] | 425
ethyl: CCC(C)CS | [CH2]C(CC)CS + [H] | 425
carbamoyl: CC(CS)C(N)=O | [CH2]C(CS)C(N)=O + [H] | 426
chloro: CC(Cl)CS | [CH2]C(Cl)CS + [H] | 426
methoxy: COC(C)CS | [CH2]C(CS)OC + [H] | 426
methyl: CC(C)CS | [CH2]C(C)CS + [H] | 427
dimethylamino: CC(CS)N(C)C | [CH2]C(CS)N(C)C + [H] | 427
cyclopropyl: CC(CS)C1CC1 | [CH2]C(CS)C1CC1 + [H] | 427
vinyl: C=CC(C)CS | [CH2]C(C=C)CS + [H] | 427
acetamido: CC(=O)NC(C)CS | [CH2]C(CS)NC(C)=O + [H] | 427
methoxycarbonyl: COC(=O)C(C)CS | [CH2]C(CS)C(=O)OC + [H] | 427
amino: CC(N)CS | [CH2]C(N)CS + [H] | 428
benzyl: CC(CS)Cc1ccccc1 | [CH2]C(CS)Cc1ccccc1 + [H] | 428
azido: CC(CS)N=[N+]=[N-] | [CH2]C(CS)N=[N+]=[N-] + [H] | 429
ethynyl: C#CC(C)CS | C#CC([CH2])CS + [H] | 430
hydroperoxy: CC(CS)OO | [CH2]C(CS)OO + [H] | 430
hydroxy: CC(O)CS | [CH2]C(O)CS + [H] | 430
trifluoromethyl: CC(CS)C(F)(F)F | [CH2]C(CS)C(F)(F)F + [H] | 431
nitroamino: CC(CS)N[N+](=O)[O-] | [CH2]C(CS)N[N+](=O)[O-] + [H] | 431
acetoxy: CC(=O)OC(C)CS | [CH2]C(CS)OC(C)=O + [H] | 431
cyano: CC(C#N)CS | [CH2]C(C#N)CS + [H] | 431
nitro: CC(CS)[N+](=O)[O-] | [CH2]C(CS)[N+](=O)[O-] + [H] | 431
fluoro: CC(F)CS | [CH2]C(F)CS + [H] | 432
methylsulfonyloxy: CC(CS)OS(C)(=O)=O | [CH2]C(CS)OS(C)(=O)=O + [H] | 433

Oxime formation with NO

substituent: molecule | product | reaction enthalpy (kJ/mol)
methylsulfonyl: CN(C)c1cccc(C(=O)CS(C)(=O)=O)c1 | CN(C)c1cccc(C(CS(C)(=O)=O)=NO)c1 + O | -47
carbamoyl: CN(C)c1cccc(C(=O)CC(N)=O)c1 | CN(C)c1cccc(C(CC(N)=O)=NO)c1 + O | -45
bromo: CN(C)c1cccc(C(=O)CBr)c1 | CN(C)c1cccc(C(CBr)=NO)c1 + O | -45
nitro: CN(C)c1cccc(C(=O)C[N+](=O)[O-])c1 | CN(C)c1cccc(C(C[N+](=O)[O-])=NO)c1 + O | -44
chloro: CN(C)c1cccc(C(=O)CCl)c1 | CN(C)c1cccc(C(CCl)=NO)c1 + O | -44
methoxycarbonyl: COC(=O)CC(=O)c1cccc(N(C)C)c1 | COC(=O)CC(=NO)c1cccc(N(C)C)c1 + O | -43
trifluoromethyl: CN(C)c1cccc(C(=O)CC(F)(F)F)c1 | CN(C)c1cccc(C(CC(F)(F)F)=NO)c1 + O | -43
dimethylamino: CN(C)CC(=O)c1cccc(N(C)C)c1 | CN(C)CC(=NO)c1cccc(N(C)C)c1 + O | -43
mercapto: CN(C)c1cccc(C(=O)CS)c1 | CN(C)c1cccc(C(CS)=NO)c1 + O | -43
carboxy: CN(C)c1cccc(C(=O)CC(=O)O)c1 | CN(C)c1cccc(C(CC(=O)O)=NO)c1 + O | -43
cyano: CN(C)c1cccc(C(=O)CC#N)c1 | CN(C)c1cccc(C(CC#N)=NO)c1 + O | -42
tert-butyl: CN(C)c1cccc(C(=O)CC(C)(C)C)c1 | CN(C)c1cccc(C(CC(C)(C)C)=NO)c1 + O | -42
methoxy: COCC(=O)c1cccc(N(C)C)c1 | COCC(=NO)c1cccc(N(C)C)c1 + O | -42
vinyl: C=CCC(=O)c1cccc(N(C)C)c1 | C=CCC(=NO)c1cccc(N(C)C)c1 + O | -42
fluoro: CN(C)c1cccc(C(=O)CF)c1 | CN(C)c1cccc(C(CF)=NO)c1 + O | -41
acetamido: CC(=O)NCC(=O)c1cccc(N(C)C)c1 | CC(=O)NCC(=NO)c1cccc(N(C)C)c1 + O | -41
ethynyl: C#CCC(=O)c1cccc(N(C)C)c1 | C#CCC(=NO)c1cccc(N(C)C)c1 + O | -40
methylthio: CSCC(=O)c1cccc(N(C)C)c1 | CSCC(=NO)c1cccc(N(C)C)c1 + O | -40
H: CC(=O)c1cccc(N(C)C)c1 | CC(=NO)c1cccc(N(C)C)c1 + O | -39
isopropyl: CC(C)CC(=O)c1cccc(N(C)C)c1 | CC(C)CC(=NO)c1cccc(N(C)C)c1 + O | -39
ethyl: CCCC(=O)c1cccc(N(C)C)c1 | CCCC(=NO)c1cccc(N(C)C)c1 + O | -38
acetoxy: CC(=O)OCC(=O)c1cccc(N(C)C)c1 | CC(=O)OCC(=NO)c1cccc(N(C)C)c1 + O | -37
phenyl: CN(C)c1cccc(C(=O)Cc2ccccc2)c1 | CN(C)c1cccc(C(Cc2ccccc2)=NO)c1 + O | -36
methyl: CCC(=O)c1cccc(N(C)C)c1 | CCC(=NO)c1cccc(N(C)C)c1 + O | -36
cyclopropyl: CN(C)c1cccc(C(=O)CC2CC2)c1 | CN(C)c1cccc(C(CC2CC2)=NO)c1 + O | -34
aminomethyl: CN(C)c1cccc(C(=O)CCN)c1 | CN(C)c1cccc(C(CCN)=NO)c1 + O | -34
amino: CN(C)c1cccc(C(=O)CN)c1 | CN(C)c1cccc(C(CN)=NO)c1 + O | -33
hydroxymethyl: CN(C)c1cccc(C(=O)CCO)c1 | CN(C)c1cccc(C(CCO)=NO)c1 + O | -30
hydroxy: CN(C)c1cccc(C(=O)CO)c1 | CN(C)c1cccc(C(CO)=NO)c1 + O | -27